# Acidities (computed, isolated molecules, 298.15 K, from a machine-learned potential, ±0.02 eV)

## CC(C)(C)c1coc(C(N)=O)n1

ion formed                   atom  deprotonation enthalpy (eV)
CC(C)(C)c1coc(C([NH-])=O)n1  N     15.419

## CC(C)(C)c1coc(CO)n1

ion formed              atom  deprotonation enthalpy (eV)
CC(C)(C)c1coc(C[O-])n1  O     16.033

## CC(C)(C)c1nc(CN)co1

ion formed               atom  deprotonation enthalpy (eV)
CC(C)(C)c1nc(C[NH-])co1  N     16.959